Computed geometry and vibrations (gas phase, Å, at the energy minimum):

**NCC#CCc1cccs1, C8H9NS**

19
NCC#CCc1cccs1
S 0.9777 -1.4722 -0.6250
C 0.2149 1.2876 0.7184
C 0.7219 0.0577 -1.3675
N -1.5569 -0.3231 3.2911
C 0.7155 -2.3042 -2.0994
C 0.4362 -1.4438 -3.1202
H 0.2270 -1.7638 -4.1289
H -1.7656 1.7436 3.2146
H -0.8359 -1.0241 3.1762
C 0.4401 -0.0853 -2.6963
H 0.4233 2.1428 -1.1900
H -0.2601 1.1837 3.9006
C -0.3109 1.1998 1.8015
H 0.2397 0.7538 -3.3457
H 0.7664 -3.3791 -2.1294
H -2.2327 -0.4995 2.5587
C -0.9744 1.0040 3.0983
H 1.9153 1.5821 -0.4623
C 0.8588 1.3398 -0.5945

Vibrational wavenumbers, cm⁻¹: 10, 18, 42, 145, 161, 240, 274, 288, 369, 371, 477, 543, 568, 637, 674, 707, 765, 767, 835, 870, 893, 912, 926, 940, 1060, 1097, 1104, 1146, 1184, 1194, 1221, 1274, 1333, 1370, 1394, 1399, 1475, 1486, 1492, 1582, 1671, 2308, 3038, 3063, 3083, 3103, 3208, 3225, 3255, 3500, 3581
Zero-point energy: 94.8 kcal/mol
Entropy at 298.15 K (vibrations below 60 cm^-1 counted as 60): 426.0 J/(mol K)
Rotational constants (GHz): 2.387, 0.583, 0.504

**NCC#CCl, C3H4ClN**

9
NCC#CCl
H -1.1024 0.3707 -1.5153
C 0.5762 -0.5408 0.3753
N -1.0783 0.9562 -0.6909
C 0.2193 0.8257 -0.0353
H 0.2281 1.4734 0.8402
C 0.8204 -1.6782 0.6929
H -1.8046 0.6117 -0.0772
Cl 1.1567 -3.2240 1.1213
H 0.9846 1.2053 -0.7109

Vibrational wavenumbers, cm⁻¹: 112, 161, 282, 300, 364, 478, 633, 890, 900, 1074, 1116, 1194, 1371, 1394, 1490, 1671, 2285, 3065, 3105, 3506, 3589
Zero-point energy: 41.4 kcal/mol
Entropy at 298.15 K (vibrations below 60 cm^-1 counted as 60): 323.2 J/(mol K)
Rotational constants (GHz): 24.010, 1.368, 1.313

**NCC#CF, C3H4FN**

9
NCC#CF
C -0.2116 0.5199 -0.7175
H -0.6211 -1.5109 -0.3915
F -0.8320 2.7540 -1.5992
C -0.5112 1.6007 -1.1414
N 0.3535 -0.8038 1.2999
H 1.0695 -1.1385 -0.6192
C 0.1544 -0.7877 -0.1451
H 1.0842 -0.1511 1.5504
H -0.4858 -0.4826 1.7636

Vibrational wavenumbers, cm⁻¹: 130, 183, 301, 344, 357, 492, 738, 890, 916, 1109, 1197, 1259, 1378, 1396, 1494, 1671, 2392, 3069, 3109, 3508, 3591
Zero-point energy: 42.2 kcal/mol
Entropy at 298.15 K (vibrations below 60 cm^-1 counted as 60): 312.7 J/(mol K)
Rotational constants (GHz): 25.668, 2.065, 1.953

**NCCC#Cc1ccc(N)cc1, C10H12N2**

24
NCCC#Cc1ccc(N)cc1
H -0.8538 0.4693 3.1331
H 0.5879 2.3832 3.2409
H -0.2388 -0.1100 4.5169
N -0.4200 0.7445 4.0059
C -0.9645 0.5114 -1.2335
C -1.0814 -0.8464 -3.2289
C 0.7265 0.0761 0.4994
H 0.3740 -2.4216 -3.3468
H -1.1279 -1.6783 -5.0795
C 1.8294 0.6711 2.8572
H 1.4232 -1.8816 -1.1860
C -0.0020 -1.5965 -2.7561
H 1.3035 1.6801 4.6805
C 0.5869 -1.2952 -1.5390
H 2.7317 1.2718 2.7214
N -1.7122 -1.1862 -4.4250
H -2.2045 -0.4284 -4.8669
C 1.2584 0.3345 1.5551
H -2.3949 0.7981 -2.8003
C 0.1170 -0.2359 -0.7558
H 2.1292 -0.2460 3.3694
H -1.3384 1.3359 -0.6430
C -1.5561 0.2110 -2.4497
C 0.8268 1.4391 3.7305

Vibrational wavenumbers, cm⁻¹: 6, 44, 64, 100, 161, 202, 288, 290, 310, 339, 365, 379, 413, 447, 502, 530, 560, 608, 656, 659, 731, 825, 829, 843, 851, 864, 904, 957, 973, 988, 1031, 1042, 1088, 1121, 1144, 1174, 1196, 1254, 1285, 1309, 1310, 1353, 1357, 1391, 1401, 1463, 1479, 1500, 1556, 1620, 1656, 1668, 1674, 2292, 3030, 3051, 3072, 3102, 3175, 3175, 3200, 3202, 3492, 3571, 3576, 3675
Zero-point energy: 126.3 kcal/mol
Entropy at 298.15 K (vibrations below 60 cm^-1 counted as 60): 453.4 J/(mol K)
Rotational constants (GHz): 3.029, 0.337, 0.316

**Nc1ccc(C#CCC(=O)O)cc1, C10H9NO2**

22
Nc1ccc(C#CCC(=O)O)cc1
O -2.1114 4.3130 2.9354
C -1.4296 1.3893 0.8711
O -0.1387 3.3760 2.4259
H -0.3102 -3.1397 -2.4190
C 1.3751 -0.5360 -0.1270
H -1.5125 4.8983 3.4149
C -0.5995 -1.4299 -1.1637
C -2.1941 2.4250 1.5475
H 3.2091 -1.5446 -0.5736
C -0.7904 0.5295 0.3145
C -1.3325 3.3900 2.3298
H -2.9145 1.9929 2.2443
C -0.0079 -0.4791 -0.3274
C 2.1408 -1.5120 -0.7430
H -1.6670 -1.3982 -1.3289
H -2.7775 3.0131 0.8371
H 3.2820 -3.2610 -2.2602
N 2.3066 -3.4804 -2.1481
C 1.5460 -2.4607 -1.5782
H 1.8440 0.1944 0.5167
C 0.1651 -2.4071 -1.7798
H 1.9170 -3.8727 -2.9884

Vibrational wavenumbers, cm⁻¹: 7, 32, 38, 74, 127, 180, 287, 291, 294, 337, 380, 412, 445, 486, 514, 528, 532, 606, 633, 646, 658, 711, 732, 829, 837, 848, 874, 956, 958, 975, 1017, 1038, 1089, 1144, 1152, 1197, 1236, 1280, 1309, 1312, 1325, 1354, 1412, 1456, 1464, 1558, 1621, 1656, 1674, 1836, 2312, 3052, 3089, 3176, 3176, 3202, 3204, 3570, 3674, 3778
Zero-point energy: 106.6 kcal/mol
Entropy at 298.15 K (vibrations below 60 cm^-1 counted as 60): 462.5 J/(mol K)
Rotational constants (GHz): 3.248, 0.262, 0.243